Bond dissociation enthalpies, calculated (gas phase, 298.15 K, machine-learned potential, ±2 kJ/mol)

C=CCCCCc1ccccc1

| bond | radicals formed | bond dissociation enthalpy (kJ/mol) |
| --- | --- | --- |
| C-C | [CH2]C=C (allyl radical) + [CH2]CCc1ccccc1 | 312.4 |
| C-C | [CH2]CCC=C + [CH2]c1ccccc1 (benzyl radical) | 323.8 |
| C-H | C=C[CH]CCCc1ccccc1 + [H] (hydrogen atom) | 354.8 |
| C-H | C=CCCC[CH]c1ccccc1 + [H] (hydrogen atom) | 365.6 |
| C-C | [CH2]CC=C + [CH2]Cc1ccccc1 | 375.9 |
| C-H | C=CCC[CH]Cc1ccccc1 + [H] (hydrogen atom) | 414.9 |
| C-H | C=CC[CH]CCc1ccccc1 + [H] (hydrogen atom) | 415.5 |
| C-C | [CH]=C (vinyl radical) + [CH2]CCCc1ccccc1 | 418.8 |
| C-C | [CH2]CCCC=C + [c]1ccccc1 (phenyl radical) | 430.1 |
| C-H | C=[C]CCCCc1ccccc1 + [H] (hydrogen atom) | 450.2 |
| C-H | [CH]=CCCCCc1ccccc1 + [H] (hydrogen atom) | 465.0 |
| C-H | C=CCCCCc1[c]cccc1 + [H] (hydrogen atom) | 470.2 |
| C-H | C=CCCCCc1c[c]ccc1 + [H] (hydrogen atom) | 470.3 |
| C-H | C=CCCCCc1cc[c]cc1 + [H] (hydrogen atom) | 472.2 |

CC(=O)Oc1nccc(C2CC2)n1

| bond | radicals formed | bond dissociation enthalpy (kJ/mol) |
| --- | --- | --- |
| C-O | C[C]=O (acetyl radical) + [O]c1nccc(C2CC2)n1 | 362.3 |
| C-C | [CH3] (methyl radical) + O=[C]Oc1nccc(C2CC2)n1 | 396.4 |
| C-H | [CH2]C(=O)Oc1nccc(C2CC2)n1 + [H] (hydrogen atom) | 413.1 |
| C-O | CC([O])=O + [c]1nccc(C2CC2)n1 | 422.4 |
| C-H | CC(=O)Oc1nccc([C]2CC2)n1 + [H] (hydrogen atom) | 428.9 |
| C-H | CC(=O)Oc1n[c]cc(C2CC2)n1 + [H] (hydrogen atom) | 451.0 |
| C-H | CC(=O)Oc1nccc(C2[CH]C2)n1 + [H] (hydrogen atom) | 463.3 |
| C-C | CC(=O)Oc1n[c]ccn1 + [CH]1CC1 | 472.8 |
| C-H | CC(=O)Oc1nc[c]c(C2CC2)n1 + [H] (hydrogen atom) | 482.5 |

COC1CCCNC1

| bond | radicals formed | bond dissociation enthalpy (kJ/mol) |
| --- | --- | --- |
| C-O | [CH3] (methyl radical) + [O]C1CCCNC1 | 341.9 |
| C-O | C[O] (methoxy radical) + [CH]1CCCNC1 | 365.5 |
| C-H | COC1[CH]NCCC1 + [H] (hydrogen atom) | 383.0 |
| C-H | COC1CC[CH]NC1 + [H] (hydrogen atom) | 386.2 |
| C-H | [CH2]OC1CCCNC1 + [H] (hydrogen atom) | 397.9 |
| N-H | COC1CCC[N]C1 + [H] (hydrogen atom) | 399.2 |
| C-H | CO[C]1CCCNC1 + [H] (hydrogen atom) | 401.7 |
| C-H | COC1[CH]CCNC1 + [H] (hydrogen atom) | 413.1 |
| C-H | COC1C[CH]CNC1 + [H] (hydrogen atom) | 417.8 |

CSCC(OC(C)=O)c1ccccc1

| bond | radicals formed | bond dissociation enthalpy (kJ/mol) |
| --- | --- | --- |
| C-C | [CH2]SC + CC(=O)O[CH]c1ccccc1 | 295.0 |
| C-S | [CH3] (methyl radical) + CC(=O)OC(C[S])c1ccccc1 | 312.4 |
| C-S | C[S] + [CH2]C(OC(C)=O)c1ccccc1 | 313.4 |
| C-O | CSC[CH]c1ccccc1 + CC([O])=O | 323.6 |
| C-H | CSC[C](OC(C)=O)c1ccccc1 + [H] (hydrogen atom) | 369.4 |
| C-H | CS[CH]C(OC(C)=O)c1ccccc1 + [H] (hydrogen atom) | 392.2 |
| C-H | [CH2]SCC(OC(C)=O)c1ccccc1 + [H] (hydrogen atom) | 394.5 |
| C-C | CSCC(O[C]=O)c1ccccc1 + [CH3] (methyl radical) | 397.4 |
| C-H | [CH2]C(=O)OC(CSC)c1ccccc1 + [H] (hydrogen atom) | 413.9 |
| C-O | CSCC([O])c1ccccc1 + C[C]=O (acetyl radical) | 420.3 |
| C-C | CSC[CH]OC(C)=O + [c]1ccccc1 (phenyl radical) | 423.2 |
| C-H | CSCC(OC(C)=O)c1[c]cccc1 + [H] (hydrogen atom) | 471.6 |
| C-H | CSCC(OC(C)=O)c1c[c]ccc1 + [H] (hydrogen atom) | 471.9 |
| C-H | CSCC(OC(C)=O)c1cc[c]cc1 + [H] (hydrogen atom) | 472.5 |

C=CCC=[N+]=[N-]

| bond | radicals formed | bond dissociation enthalpy (kJ/mol) |
| --- | --- | --- |
| C-C | [CH2]C=C (allyl radical) + [CH]=[N+]=[N-] | 297.7 |
| C-H | C=C[CH]C=[N+]=[N-] + [H] (hydrogen atom) | 307.6 |
| C-C | [CH]=C (vinyl radical) + [CH2]C=[N+]=[N-] | 342.8 |
| C-H | C=CC[C]=[N+]=[N-] + [H] (hydrogen atom) | 401.6 |
| C-H | C=[C]CC=[N+]=[N-] + [H] (hydrogen atom) | 451.7 |
| C-H | [CH]=CCC=[N+]=[N-] + [H] (hydrogen atom) | 466.0 |

CC(=O)N1CCCNC1

| bond | radicals formed | bond dissociation enthalpy (kJ/mol) |
| --- | --- | --- |
| C-C | [CH3] (methyl radical) + O=[C]N1CCCNC1 | 358.6 |
| C-H | CC(=O)N1[CH]NCCC1 + [H] (hydrogen atom) | 376.4 |
| C-N | C[C]=O (acetyl radical) + C1C[N]CNC1 | 383.7 |
| C-H | CC(=O)N1CC[CH]NC1 + [H] (hydrogen atom) | 391.2 |
| C-H | CC(=O)N1[CH]CCNC1 + [H] (hydrogen atom) | 396.5 |
| N-H | CC(=O)N1CCC[N]C1 + [H] (hydrogen atom) | 406.6 |
| C-H | [CH2]C(=O)N1CCCNC1 + [H] (hydrogen atom) | 413.4 |
| C-H | CC(=O)N1C[CH]CNC1 + [H] (hydrogen atom) | 422.2 |

COC(=O)CC(C)(C)SC

| bond | radicals formed | bond dissociation enthalpy (kJ/mol) |
| --- | --- | --- |
| C-S | COC(=O)C[C](C)C + C[S] | 293.5 |
| C-S | COC(=O)CC(C)(C)[S] + [CH3] (methyl radical) | 308.7 |
| C-C | [CH2]C(=O)OC + CS[C](C)C | 328.4 |
| C-O | [CH3] (methyl radical) + CSC(C)(C)CC([O])=O | 341.4 |
| C-C | COC(=O)C[C](C)SC + [CH3] (methyl radical) | 342.0 |
| C-C | CO[C]=O + [CH2]C(C)(C)SC | 386.0 |
| C-H | COC(=O)[CH]C(C)(C)SC + [H] (hydrogen atom) | 391.5 |
| C-H | [CH2]SC(C)(C)CC(=O)OC + [H] (hydrogen atom) | 394.7 |
| C-H | [CH2]OC(=O)CC(C)(C)SC + [H] (hydrogen atom) | 416.7 |
| C-O | C[O] (methoxy radical) + CSC(C)(C)C[C]=O | 420.2 |
| C-H | [CH2]C(C)(CC(=O)OC)SC + [H] (hydrogen atom) | 421.2 |

C=CS(=O)(=O)CCB(O)O

| bond | radicals formed | bond dissociation enthalpy (kJ/mol) |
| --- | --- | --- |
| C-S | C=C[S](=O)=O + [CH2]CB(O)O | 299.8 |
| C-S | [CH]=C (vinyl radical) + O=[S](=O)CCB(O)O | 328.8 |
| C-C | [CH2]S(=O)(=O)C=C + [CH2]B(O)O | 372.1 |
| C-H | C=CS(=O)(=O)C[CH]B(O)O + [H] (hydrogen atom) | 387.5 |
| C-H | C=CS(=O)(=O)[CH]CB(O)O + [H] (hydrogen atom) | 392.8 |
| C-B | [CH2]CS(=O)(=O)C=C + O[B]O | 433.5 |
| C-H | [CH]=CS(=O)(=O)CCB(O)O + [H] (hydrogen atom) | 462.7 |
| C-H | C=[C]S(=O)(=O)CCB(O)O + [H] (hydrogen atom) | 465.5 |
| O-H | C=CS(=O)(=O)CCB([O])O + [H] (hydrogen atom) | 481.3 |
| B-O | C=CS(=O)(=O)CC[B]O + [OH] (hydroxyl radical) | 621.4 |